## Bond strengths, calculated (isolated molecules, 298.15 K, from a machine-learned potential, ±1.8 kJ/mol)

### CC(=O)C1(NN)CC1

| bond | radicals formed | bond dissociation enthalpy (kJ/mol) |
| --- | --- | --- |
| C-C | methyl radical, [CH3] + NNC1([C]=O)CC1 | 353 |
| C-C | acetyl radical, C[C]=O + NN[C]1CC1 | 365 |
| C-N | CC(=O)[C]1CC1 + [NH]N | 315 |
| N-N | CC(=O)C1([NH])CC1 + amino radical, [NH2] | 253 |
| C-H | [CH2]C(=O)C1(NN)CC1 + hydrogen atom, [H] | 404 |
| N-H | CC(=O)C1([N]N)CC1 + hydrogen atom, [H] | 338 |
| N-H | CC(=O)C1(N[NH])CC1 + hydrogen atom, [H] | 346 |
| C-H | CC(=O)C1(NN)[CH]C1 + hydrogen atom, [H] | 458 |

### CCNCSC

| bond | radicals formed | bond dissociation enthalpy (kJ/mol) |
| --- | --- | --- |
| C-C | methyl radical, [CH3] + [CH2]NCSC | 348 |
| C-N | ethyl radical, [CH2]C + CSC[NH] | 348 |
| C-N | CC[NH] + [CH2]SC | 320 |
| C-S | [CH2]NCC + C[S] | 280 |
| C-S | CCNC[S] + methyl radical, [CH3] | 306 |
| C-H | [CH2]CNCSC + hydrogen atom, [H] | 425 |
| C-H | C[CH]NCSC + hydrogen atom, [H] | 387 |
| N-H | CC[N]CSC + hydrogen atom, [H] | 397 |
| C-H | CCN[CH]SC + hydrogen atom, [H] | 374 |
| C-H | [CH2]SCNCC + hydrogen atom, [H] | 390 |

### [C-]#[N+]CC(C)=O

| bond | radicals formed | bond dissociation enthalpy (kJ/mol) |
| --- | --- | --- |
| C-C | [C-]#[N+][CH2] + acetyl radical, C[C]=O | 317 |
| C-C | [C-]#[N+]C[C]=O + methyl radical, [CH3] | 365 |
| C-H | [C-]#[N+][CH]C(C)=O + hydrogen atom, [H] | 367 |
| C-H | [C-]#[N+]CC([CH2])=O + hydrogen atom, [H] | 401 |